## Enthalpies of isomers, calculated (gas phase, 298.15 K)

### C11H16 (±0.009 eV)

isomer: enthalpy above the lowest of these (eV)
C#C[C@H](C=C)C[C@H](C=C)CC: 0.000
C#C[C@H](C=C)C[C@@H](C=C)CC: 0.079

### C5H8O3S (±0.008 eV)

C/C(C=O)=C\S(C)(=O)=O: 0.000
C/C(C=O)=C/S(C)(=O)=O: 0.075

### C8H7NO4 (±0.02 eV)

COC(=O)c1ncccc1C(=O)O: 0.000
COC(=O)OC(=O)c1cccnc1: 0.195
O=C(O)C(=O)COc1ccccn1: 0.481

### C4H7ClFN (±0.007 eV)

C/N=C(\F)CCCl: 0.000
C/N=C(/F)CCCl: 0.121